**Electron affinities of radicals, calculated (isolated molecules, 298.15 K, from a machine-learned potential, ±1.9 kJ/mol)**

| radical | anion | electron affinity (kJ/mol) |
| --- | --- | --- |
| [O]c1cocc1C=O | O=Cc1cocc1[O-] | 232 |
| [O]Cc1cocc1Br | [O-]Cc1cocc1Br | 219 |
| [O]Cc1cocc1F | [O-]Cc1cocc1F | 216 |